## Conformers, computed (gas phase, atoms numbered as in the SMILES, hydrogens last, from a machine-learned potential, ±0.4 kJ/mol)

### C=C[C@@H](CC)OC(=O)CS(C)(=O)=O

conformer,shape,energy above the lowest (kJ/mol)
1,C1-C2-C3-C4 122°; C2-C3-C4-C5 -178°; C2-C3-O6-C7 80°; C3-O6-C7-O8 7°; O6-C7-C9-S10 102°,0.00
2,C1-C2-C3-C4 116°; C2-C3-C4-C5 -69°; C2-C3-O6-C7 153°; C3-O6-C7-O8 -5°; O6-C7-C9-S10 -108°,0.06
3,C1-C2-C3-C4 123°; C2-C3-C4-C5 -66°; C2-C3-O6-C7 80°; C3-O6-C7-O8 7°; O6-C7-C9-S10 102°,0.43
4,C1-C2-C3-C4 112°; C2-C3-C4-C5 59°; C2-C3-O6-C7 155°; C3-O6-C7-O8 -5°; O6-C7-C9-S10 -105°,0.74
5,C1-C2-C3-C4 -117°; C2-C3-C4-C5 -66°; C2-C3-O6-C7 151°; C3-O6-C7-O8 -5°; O6-C7-C9-S10 -109°,3.34

### OC[C@@H]1CCCCNC1

conformer,shape,energy above the lowest (kJ/mol)
1,H10-O1-C2-C3 34°; O1-C2-C3-C4 62°; hydrogen bond O1-H···N8 1.98 Å,0.00
2,H10-O1-C2-C3 42°; O1-C2-C3-C4 60°; hydrogen bond O1-H···N8 1.96 Å,5.72
3,H10-O1-C2-C3 66°; O1-C2-C3-C4 -171°,8.49
4,H10-O1-C2-C3 -63°; O1-C2-C3-C4 -53°,13.49
5,H10-O1-C2-C3 179°; O1-C2-C3-C4 -67°,15.95

### C=CCC(=O)N=[N+]=[N-]

conformer,shape,energy above the lowest (kJ/mol)
1,C1-C2-C3-C4 129°; C2-C3-C4-O5 15°; C3-C4-N6-N7 -178°,0.00
2,C1-C2-C3-C4 115°; C2-C3-C4-O5 -119°; C3-C4-N6-N7 -179°,0.73
3,C1-C2-C3-C4 11°; C2-C3-C4-O5 -89°; C3-C4-N6-N7 -177°,4.45

### O=C1OC[C@@H]([SiH3])[C@@H]1[SiH3]

conformer,shape,energy above the lowest (kJ/mol)
1,differs in other angles,0.00
2,differs in other angles,4.05

### NC(=O)COC(=O)/C=C/c1ccc(Cl)cc1

conformer,shape,energy above the lowest (kJ/mol)
1,H17-N1-C2-O3 169°; N1-C2-C4-O5 -58°; C2-C4-O5-C6 88°; C4-O5-C6-O7 -4°; O5-C6-C8-C9 -178°; hydrogen bond N1-H···O7 2.06 Å,0.00
2,H17-N1-C2-O3 179°; N1-C2-C4-O5 2°; C2-C4-O5-C6 180°; C4-O5-C6-O7 0°; O5-C6-C8-C9 179°,0.36
3,H17-N1-C2-O3 1°; N1-C2-C4-O5 10°; C2-C4-O5-C6 88°; C4-O5-C6-O7 0°; O5-C6-C8-C9 177°,1.97
4,H17-N1-C2-O3 4°; N1-C2-C4-O5 -58°; C2-C4-O5-C6 88°; C4-O5-C6-O7 -5°; O5-C6-C8-C9 1°; hydrogen bond N1-H···O7 2.06 Å,2.55
5,H17-N1-C2-O3 168°; N1-C2-C4-O5 -58°; C2-C4-O5-C6 88°; C4-O5-C6-O7 -4°; O5-C6-C8-C9 4°; hydrogen bond N1-H···O7 2.07 Å,2.69

### NC(=O)COC(=O)/C=C\c1ccc(Cl)cc1

conformer,shape,energy above the lowest (kJ/mol)
1,H17-N1-C2-O3 3°; N1-C2-C4-O5 -5°; C2-C4-O5-C6 172°; C4-O5-C6-O7 4°; O5-C6-C8-C9 33°,0.00
2,H17-N1-C2-O3 -160°; N1-C2-C4-O5 -158°; C2-C4-O5-C6 67°; C4-O5-C6-O7 5°; O5-C6-C8-C9 25°,5.10